Calculated heats of reaction (gas phase, 298.15 K, ±0.03 eV):

| reaction | ΔH (eV) | Gibbs energy of reaction (eV) |
| --- | --- | --- |
| COC(=O)C1CCC(=O)N1 + ClCl (chlorine) = COC(=O)C1NC(=O)CC1Cl + Cl (hydrogen chloride) | -1.218 | -1.197 |
| COC(=O)C1CCC(=O)N1 + O (water) = CO (methanol) + O=C1CCC(C(=O)O)N1 | 0.227 | 0.176 |
| COC(=O)C1CCC(=O)N1 + ClCl (chlorine) = COC(=O)C1(Cl)CCC(=O)N1 + Cl (hydrogen chloride) | -1.353 | -1.322 |
| COC(=O)C1CCC(=O)N1 + C (methane) = CC1CCC(=O)N1 + COC=O (methyl formate) | 0.276 | 0.194 |